## Computed tautomeric equilibria (isolated molecules, 298.15 K, ±0.6 kcal/mol)

{"tautomer_a": "C=CC1=NC(=O)CO1", "tautomer_b": "C=Cc1nc(O)co1", "delta_h_a_to_b_kcal_per_mol": 5.8, "delta_g_a_to_b_kcal_per_mol": 5.9}
{"tautomer_a": "CC(O)=NC#CCc1ccncc1", "tautomer_b": "CC(=O)NC#CCc1ccncc1", "delta_h_a_to_b_kcal_per_mol": -5.3, "delta_g_a_to_b_kcal_per_mol": -5.8}
{"tautomer_a": "C=C(O)NC#CCc1ccncc1", "tautomer_b": "CC(=O)NC#CCc1ccncc1", "delta_h_a_to_b_kcal_per_mol": -23.0, "delta_g_a_to_b_kcal_per_mol": -22.5}